# Computed vibrations of C#C[C@@H]1O[C@@H]1C#N, C5H3NO (isolated molecules, harmonic)

Harmonic vibrations (cm^-1): 94, 176, 227, 236, 427, 513, 579, 629, 665, 688, 792, 854, 972, 1005, 1103, 1142, 1269, 1377, 1434, 2191, 2302, 3164, 3173, 3462
Zero-point energy: 40.7 kcal/mol
Entropy at 298.15 K (vibrations below 60 cm^-1 counted as 60): 336.1 J/(mol K)
Rotational constants (GHz): 4.078, 2.502, 1.695